# Isomers (computed, gas phase, 298.15 K)

## C10H13N3O4 (±1.1 kJ/mol)

isomer	relative enthalpy (kJ/mol)
COC(=O)C[C@H](/C=N/O)Oc1ncncc1C	0
COC(=O)C[C@H](/C=N\O)Oc1ncncc1C	1

## C16H19NO3S (±1.3 kJ/mol)

isomer	relative enthalpy (kJ/mol)
CC(=O)N[C@H]1CCCc2cccc(C(=O)O[C@@H]3CCS3)c21	0
CC(=O)N[C@H]1CCCc2cccc(C(=O)O[C@H]3CCS3)c21	5

## C7H8ClNO (±0.8 kJ/mol)

isomer	relative enthalpy (kJ/mol)
NC(=O)/C=C/C=C/C=C\Cl	0
NC(=O)/C=C/C=C/C=C/Cl	1
NC(=O)/C=C/C=C\C=C/Cl	5
NC(=O)/C=C/C=C\C=C\Cl	7

## C6H9NO3 (±1.9 kJ/mol)

isomer	relative enthalpy (kJ/mol)
CC(=O)/C=C(\O)CC(N)=O	0
CC(=O)C/C(O)=C/C(N)=O	9
CC(=O)NCC(=O)/C=C\O	41
CC(=O)N/C=C\C(=O)CO	52
NCCC(=O)/C=C/C(=O)O	78
NCC(=O)/C=C/CC(=O)O	78
NC(=O)/C=C/C(=O)CCO	80
CC(=O)/C=C/C(=O)OCN	94
CO/C=C/C(=O)CC(N)=O	97
COC(=O)/C=C/C(=O)CN	123
NC(=O)C/C(O)=C/[C@H]1CO1	158
COCC=C=CC[N+](=O)[O-]	545

## C10H11F3S (±3 kJ/mol)

isomer	relative enthalpy (kJ/mol)
CSc1cccc(CCC(F)(F)F)c1	0
CSCCc1cccc(C(F)(F)F)c1	17

## C8H16N2O2 (±0.9 kJ/mol)

isomer	relative enthalpy (kJ/mol)
CC(=O)O[C@H]1CCC[C@H](CN)N1	0
CC(=O)O[C@H]1CCC[C@@H](CN)N1	2